# Isomers, calculated (gas phase, 298.15 K, ±0.2 kcal/mol)

## C7H11BO4S

isomer: ΔH relative to the lowest isomer listed (kcal/mol)
CS(=O)(=O)/C=C/C=C\C=C\B(O)O: 1.8
CS(=O)(=O)/C=C/C=C/C=C/B(O)O: 0.0
CS(=O)(=O)/C=C/C=C/C=C\B(O)O: 1.2
CS(=O)(=O)/C=C/C=C\C=C/B(O)O: 3.1

## C4H5NO5

O=C1O[C@H](O)C[C@H]1[N+](=O)[O-]: 0.4
O=C1O[C@H](O)C[C@@H]1[N+](=O)[O-]: 0.0